# Effects of one substituent, calculated (gas phase, 298.15 K, ±2 kJ/mol)

## Bond dissociation enthalpy

{"substituent": "trimethylsilyl", "molecule": "C=CCCC(C=C)[Si](C)(C)C", "product": "C=[C]CCC(C=C)[Si](C)(C)C + [H]", "bond_dissociation_enthalpy_kj_per_mol": 448.3}
{"substituent": "acetyl", "molecule": "C=CCCC(C=C)C(C)=O", "product": "C=[C]CCC(C=C)C(C)=O + [H]", "bond_dissociation_enthalpy_kj_per_mol": 449.0}
{"substituent": "carbamoyl", "molecule": "C=CCCC(C=C)C(N)=O", "product": "C=[C]CCC(C=C)C(N)=O + [H]", "bond_dissociation_enthalpy_kj_per_mol": 449.2}
{"substituent": "H", "molecule": "C=CCCCC=C", "product": "C=[C]CCCC=C + [H]", "bond_dissociation_enthalpy_kj_per_mol": 449.9}
{"substituent": "4-cyanophenyl", "molecule": "C=CCCC(C=C)c1ccc(C#N)cc1", "product": "C=[C]CCC(C=C)c1ccc(C#N)cc1 + [H]", "bond_dissociation_enthalpy_kj_per_mol": 450.8}

{"substituent": "trimethylsilyl", "molecule": "C[Si](C)(C)CC(C(=O)O)C(F)F", "product": "C[Si](C)(C)C[CH]C(F)F + O=[C]O", "bond_dissociation_enthalpy_kj_per_mol": 369.4}
{"substituent": "4-nitrophenyl", "molecule": "O=C(O)C(Cc1ccc([N+](=O)[O-])cc1)C(F)F", "product": "O=[C]O + O=[N+]([O-])c1ccc(C[CH]C(F)F)cc1", "bond_dissociation_enthalpy_kj_per_mol": 381.8}
{"substituent": "methoxycarbonyl", "molecule": "COC(=O)CC(C(=O)O)C(F)F", "product": "COC(=O)C[CH]C(F)F + O=[C]O", "bond_dissociation_enthalpy_kj_per_mol": 383.5}
{"substituent": "4-chlorophenyl", "molecule": "O=C(O)C(Cc1ccc(Cl)cc1)C(F)F", "product": "O=[C]O + FC(F)[CH]Cc1ccc(Cl)cc1", "bond_dissociation_enthalpy_kj_per_mol": 383.7}
{"substituent": "phenoxy", "molecule": "O=C(O)C(COc1ccccc1)C(F)F", "product": "O=[C]O + FC(F)[CH]COc1ccccc1", "bond_dissociation_enthalpy_kj_per_mol": 385.3}

## Deprotonation enthalpy

{"substituent": "nitro", "molecule": "CC(=O)OC(C)C[N+](=O)[O-]", "product": "CC(=O)OC(C)[CH-][N+](=O)[O-]", "deprotonation_enthalpy_kj_per_mol": 1456.5}
{"substituent": "formyl", "molecule": "CC(=O)OC(C)CC=O", "product": "CC(=O)OC(C)[CH-]C=O", "deprotonation_enthalpy_kj_per_mol": 1489.6}
{"substituent": "carboxy", "molecule": "CC(=O)OC(C)CC(=O)O", "product": "CC(=O)OC(C)[CH-]C(=O)O", "deprotonation_enthalpy_kj_per_mol": 1498.7}
{"substituent": "methylsulfonyl", "molecule": "CC(=O)OC(C)CS(C)(=O)=O", "product": "CC(=O)OC(C)[CH-]S(C)(=O)=O", "deprotonation_enthalpy_kj_per_mol": 1499.8}
{"substituent": "methoxycarbonyl", "molecule": "COC(=O)CC(C)OC(C)=O", "product": "COC(=O)[CH-]C(C)OC(C)=O", "deprotonation_enthalpy_kj_per_mol": 1510.0}